**Computed conformers (isolated molecules, atoms numbered as in the SMILES, hydrogens last, ±0.004 eV)**

[SiH3]CCCc1cccs1:

| conformer | shape | relative energy (eV) |
| --- | --- | --- |
| 1 | Si1-C2-C3-C4 64°; C2-C3-C4-C5 57°; C3-C4-C5-C6 -113° | 0.000 |
| 2 | Si1-C2-C3-C4 -179°; C2-C3-C4-C5 178°; C3-C4-C5-C6 -101° | 0.010 |
| 3 | Si1-C2-C3-C4 -179°; C2-C3-C4-C5 -63°; C3-C4-C5-C6 -73° | 0.010 |
| 4 | Si1-C2-C3-C4 66°; C2-C3-C4-C5 60°; C3-C4-C5-C6 70° | 0.027 |
| 5 | Si1-C2-C3-C4 64°; C2-C3-C4-C5 177°; C3-C4-C5-C6 -110° | 0.039 |

c1cc(CCCC2CCC2)ccn1:

| conformer | shape | relative energy (eV) |
| --- | --- | --- |
| 1 | C2-C3-C4-C5 -73°; C3-C4-C5-C6 -64°; C4-C5-C6-C7 178°; C5-C6-C7-C8 -171° | 0.000 |
| 2 | C2-C3-C4-C5 72°; C3-C4-C5-C6 64°; C4-C5-C6-C7 177°; C5-C6-C7-C8 -172° | 0.005 |
| 3 | C2-C3-C4-C5 87°; C3-C4-C5-C6 -179°; C4-C5-C6-C7 -179°; C5-C6-C7-C8 68° | 0.005 |
| 4 | C2-C3-C4-C5 -108°; C3-C4-C5-C6 62°; C4-C5-C6-C7 64°; C5-C6-C7-C8 168° | 0.013 |
| 5 | C2-C3-C4-C5 90°; C3-C4-C5-C6 178°; C4-C5-C6-C7 64°; C5-C6-C7-C8 167° | 0.021 |

c1ccc(CCCC[C@H]2CO2)cc1:

| conformer | shape | relative energy (eV) |
| --- | --- | --- |
| 1 | C3-C4-C5-C6 -98°; C4-C5-C6-C7 -178°; C5-C6-C7-C8 62°; C6-C7-C8-C9 56°; C7-C8-C9-C10 -153° | 0.000 |
| 2 | C3-C4-C5-C6 -112°; C4-C5-C6-C7 58°; C5-C6-C7-C8 62°; C6-C7-C8-C9 57°; C7-C8-C9-C10 -154° | 0.012 |
| 3 | C3-C4-C5-C6 -111°; C4-C5-C6-C7 58°; C5-C6-C7-C8 62°; C6-C7-C8-C9 173°; C7-C8-C9-C10 -145° | 0.024 |
| 4 | C3-C4-C5-C6 -89°; C4-C5-C6-C7 -180°; C5-C6-C7-C8 178°; C6-C7-C8-C9 179°; C7-C8-C9-C10 93° | 0.031 |
| 5 | C3-C4-C5-C6 -87°; C4-C5-C6-C7 179°; C5-C6-C7-C8 -177°; C6-C7-C8-C9 -65°; C7-C8-C9-C10 98° | 0.036 |

c1ccc(CCCCCc2ccccc2)cc1:

| conformer | shape | relative energy (eV) |
| --- | --- | --- |
| 1 | C3-C4-C5-C6 -102°; C4-C5-C6-C7 63°; C5-C6-C7-C8 178°; C6-C7-C8-C9 177°; C7-C8-C9-C10 62° | 0.000 |
| 2 | C3-C4-C5-C6 -112°; C4-C5-C6-C7 61°; C5-C6-C7-C8 176°; C6-C7-C8-C9 61°; C7-C8-C9-C10 56° | 0.003 |
| 3 | C3-C4-C5-C6 -90°; C4-C5-C6-C7 -180°; C5-C6-C7-C8 -179°; C6-C7-C8-C9 -180°; C7-C8-C9-C10 -64° | 0.010 |
| 4 | C3-C4-C5-C6 -89°; C4-C5-C6-C7 180°; C5-C6-C7-C8 -180°; C6-C7-C8-C9 -180°; C7-C8-C9-C10 180° | 0.016 |
| 5 | C3-C4-C5-C6 72°; C4-C5-C6-C7 60°; C5-C6-C7-C8 63°; C6-C7-C8-C9 177°; C7-C8-C9-C10 -65° | 0.021 |

c1ccc(CCCCc2cccs2)cc1:

| conformer | shape | relative energy (eV) |
| --- | --- | --- |
| 1 | C3-C4-C5-C6 67°; C4-C5-C6-C7 63°; C5-C6-C7-C8 -174°; C6-C7-C8-C9 61°; C7-C8-C9-C10 -121° | 0.000 |
| 2 | C3-C4-C5-C6 -78°; C4-C5-C6-C7 179°; C5-C6-C7-C8 -61°; C6-C7-C8-C9 -53°; C7-C8-C9-C10 115° | 0.008 |
| 3 | C3-C4-C5-C6 -71°; C4-C5-C6-C7 -59°; C5-C6-C7-C8 -63°; C6-C7-C8-C9 -57°; C7-C8-C9-C10 115° | 0.010 |
| 4 | C3-C4-C5-C6 -110°; C4-C5-C6-C7 60°; C5-C6-C7-C8 -179°; C6-C7-C8-C9 61°; C7-C8-C9-C10 60° | 0.025 |
| 5 | C3-C4-C5-C6 -67°; C4-C5-C6-C7 -57°; C5-C6-C7-C8 -62°; C6-C7-C8-C9 -60°; C7-C8-C9-C10 -69° | 0.028 |

c1ccc(CCCc2ccccc2)cc1:

| conformer | shape | relative energy (eV) |
| --- | --- | --- |
| 1 | C3-C4-C5-C6 62°; C4-C5-C6-C7 61°; C5-C6-C7-C8 61°; C6-C7-C8-C9 -117° | 0.000 |
| 2 | C3-C4-C5-C6 -89°; C4-C5-C6-C7 180°; C5-C6-C7-C8 -62°; C6-C7-C8-C9 -73° | 0.022 |
| 3 | C3-C4-C5-C6 96°; C4-C5-C6-C7 176°; C5-C6-C7-C8 -64°; C6-C7-C8-C9 -74° | 0.023 |
| 4 | C3-C4-C5-C6 82°; C4-C5-C6-C7 -180°; C5-C6-C7-C8 -64°; C6-C7-C8-C9 105° | 0.023 |
| 5 | C3-C4-C5-C6 -89°; C4-C5-C6-C7 180°; C5-C6-C7-C8 180°; C6-C7-C8-C9 -89° | 0.034 |